Calculated bond strengths (gas phase, 298.15 K, from a machine-learned potential, ±0.5 kcal/mol)

CC(=O)C(C=O)Cc1cccs1:

bond	radicals formed	bond dissociation enthalpy (kcal/mol)
C-H	CC(=O)C(C=O)Cc1cc[c]s1 + [H] (hydrogen atom)	117.8
C-H	CC(=O)C(C=O)Cc1[c]ccs1 + [H] (hydrogen atom)	115.8
C-H	CC(=O)C(C=O)Cc1c[c]cs1 + [H] (hydrogen atom)	115.6
C-C	[CH2]C(C=O)C(C)=O + [c]1cccs1	109.1
C-H	[CH2]C(=O)C(C=O)Cc1cccs1 + [H] (hydrogen atom)	96.4
C-H	CC(=O)C([C]=O)Cc1cccs1 + [H] (hydrogen atom)	89.1
C-H	CC(=O)[C](C=O)Cc1cccs1 + [H] (hydrogen atom)	87.2
C-C	[CH3] (methyl radical) + O=[C]C(C=O)Cc1cccs1	85.7
C-H	CC(=O)C([CH]c1cccs1)C=O + [H] (hydrogen atom)	85.3
C-C	CC(=O)[CH]Cc1cccs1 + [CH]=O (formyl radical)	74.2
C-C	C[C]=O (acetyl radical) + O=C[CH]Cc1cccs1	73.2
C-C	CC(=O)[CH]C=O + [CH2]c1cccs1	64.8

CC(=O)CC(C=O)CC=O:

bond	radicals formed	bond dissociation enthalpy (kcal/mol)
C-H	[CH2]C(=O)CC(C=O)CC=O + [H] (hydrogen atom)	96.4
C-H	CC(=O)[CH]C(C=O)CC=O + [H] (hydrogen atom)	92.7
C-H	CC(=O)CC([CH]C=O)C=O + [H] (hydrogen atom)	91.2
C-H	CC(=O)CC(C=O)C[C]=O + [H] (hydrogen atom)	90.0
C-H	CC(=O)CC([C]=O)CC=O + [H] (hydrogen atom)	89.7
C-H	CC(=O)C[C](C=O)CC=O + [H] (hydrogen atom)	88.5
C-C	[CH3] (methyl radical) + O=[C]CC(C=O)CC=O	86.0
C-C	C[C]=O (acetyl radical) + [CH2]C(C=O)CC=O	84.1
C-C	[CH2]C(C=O)CC(C)=O + [CH]=O (formyl radical)	83.5
C-C	CC(=O)C[CH]CC=O + [CH]=O (formyl radical)	82.8
C-C	[CH2]C(C)=O + O=C[CH]CC=O	75.6
C-C	CC(=O)C[CH]C=O + [CH2]C=O	73.9

CC(=O)CC(C=O)CNC(C)=O:

bond	radicals formed	bond dissociation enthalpy (kcal/mol)
N-H	CC(=O)CC(C=O)C[N]C(C)=O + [H] (hydrogen atom)	109.8
C-H	[CH2]C(=O)NCC(C=O)CC(C)=O + [H] (hydrogen atom)	100.4
C-N	CC(=O)CC(C=O)C[NH] + C[C]=O (acetyl radical)	100.2
C-N	[CH2]C(C=O)CC(C)=O + CC([NH])=O	99.3
C-H	[CH2]C(=O)CC(C=O)CNC(C)=O + [H] (hydrogen atom)	98.6
C-H	CC(=O)CC([CH]NC(C)=O)C=O + [H] (hydrogen atom)	94.3
C-H	CC(=O)[CH]C(C=O)CNC(C)=O + [H] (hydrogen atom)	92.1
C-C	CC(=O)CC(C=O)CN[C]=O + [CH3] (methyl radical)	90.7
C-H	CC(=O)CC([C]=O)CNC(C)=O + [H] (hydrogen atom)	90.5
C-H	CC(=O)C[C](C=O)CNC(C)=O + [H] (hydrogen atom)	89.4
C-C	[CH3] (methyl radical) + CC(=O)NCC(C=O)C[C]=O	88.1
C-C	C[C]=O (acetyl radical) + [CH2]C(C=O)CNC(C)=O	86.7
C-C	CC(=O)C[CH]CNC(C)=O + [CH]=O (formyl radical)	84.6
C-C	[CH2]C(C)=O + CC(=O)NC[CH]C=O	79.8
C-C	CC(=O)C[CH]C=O + [CH2]NC(C)=O	78.2